**Geometry (calculated, isolated molecules, Å, at the energy minimum)**

31
C9H19NO2
H 1.8544 1.5428 -0.9833
H -2.7630 -3.4907 -1.7974
H -2.3406 -4.7584 -0.6426
C -2.0775 -3.7627 -0.9963
H -1.5338 0.4028 -1.9564
H 0.9976 3.8792 -0.9724
C 2.7773 2.1458 0.8928
H -1.5872 -4.1359 1.5839
C 0.4390 1.0349 0.5551
H -2.8631 -1.2577 -1.0780
H -1.4656 -2.4245 2.0054
H -2.2781 -0.8130 0.5473
C 1.5395 1.9019 -0.0015
H 0.6355 3.7344 0.7562
C -2.1111 -1.4656 -0.3101
H 3.4455 3.7165 -0.4761
C 2.7941 3.6065 0.3894
H 0.2424 0.1790 -1.8567
C -1.3302 -3.1485 1.2035
H 3.0271 4.3877 1.1087
H -0.2737 -3.1522 0.9109
H -1.0605 -3.7930 -1.4028
O -0.7291 1.0649 -0.2616
C 1.3198 3.4301 -0.0365
N -2.2160 -2.8191 0.0998
H 2.5050 2.0954 1.9481
H 0.1314 1.4178 1.5291
H 0.7751 0.0025 0.6880
H 3.6592 1.5322 0.7242
O -0.8150 -1.1860 -0.8655
C -0.6983 0.1327 -1.3052
SMILES: CN(C)COCOCC1CCC1